Deprotonation enthalpies (calculated, isolated molecules, 298.15 K, machine-learned potential, ±2 kJ/mol)

CC(=O)NCNS(=O)(=O)CBr:

ion formed                  atom  deprotonation enthalpy (kJ/mol)
CC(=O)NC[N-]S(=O)(=O)CBr    N     1398
CC(=O)[N-]CNS(=O)(=O)CBr    N     1414
CC(=O)NCNS(=O)(=O)[CH-]Br   C     1470
[CH2-]C(=O)NCNS(=O)(=O)CBr  C     1498

O=CCC=CC1CO1:

ion formed        atom  deprotonation enthalpy (kJ/mol)
O=C[CH-]C=CC1CO1  C     1438

CC(=O)C1C=CC(CF)C=C1:

ion formed                 atom  deprotonation enthalpy (kJ/mol)
CC(=O)[C-]1C=CC(CF)C=C1    C     1436
[CH2-]C(=O)C1C=CC(CF)C=C1  C     1500

CN(C=CN)CCF:

ion formed       atom  deprotonation enthalpy (kJ/mol)
CN(C=C[NH-])CCF  N     1561

C#Cc1cccc(S(=O)(=O)NCCN)c1:

ion formed                     atom  deprotonation enthalpy (kJ/mol)
C#Cc1cccc(S(=O)(=O)[N-]CCN)c1  N     1418
[C-]#Cc1cccc(S(=O)(=O)NCCN)c1  C     1509